## Electron affinities of radicals, calculated (isolated molecules, 298.15 K, ±2 kJ/mol)

radical                    anion                       electron affinity (kJ/mol)
C=CC=C(C(=O)[CH]C#N)C1CC1  C=CC=C(C(=O)[CH-]C#N)C1CC1  286